Calculated reaction thermochemistry (isolated molecules, 298.15 K, ±0.7 kcal/mol):

{"reaction": "C=C(C=CF)C(C)(C)C + 1,3-butadiene (C=CC=C) -> CC(C)(C)C1(C=CF)CC=CCC1", "type": "Diels-Alder reaction with 1,3-butadiene", "reaction_enthalpy_kcal_per_mol": -34.0, "gibbs_energy_of_reaction_kcal_per_mol": -18.2}